Electron affinities of radicals (calculated, isolated molecules, 298.15 K, ±1.8 kJ/mol)

{"radical": "CC[N]C(C)=O", "anion": "CC[N-]C(C)=O", "electron_affinity_kj_per_mol": 251}
{"radical": "[CH2]C(=O)NCC", "anion": "[CH2-]C(=O)NCC", "electron_affinity_kj_per_mol": 144}